# Conformers, calculated (gas phase, atoms numbered as in the SMILES, hydrogens last, ±0.4 kJ/mol)

## C[C@H](CCN[C@@H]1Cc2nnsc2CO1)n1nc(CO)c([N+](=O)[O-])n1

conformer: shape | energy above the lowest (kJ/mol)
1: C1-C2-C3-C4 178°; C2-C3-C4-N5 -63°; C3-C4-N5-C6 111°; C4-N5-C6-C7 -179°; C1-C2-N15-N16 -110°; hydrogen bond O19-H···O23 2.10 Å | 0.00
2: C1-C2-C3-C4 -175°; C2-C3-C4-N5 -55°; C3-C4-N5-C6 -163°; C4-N5-C6-C7 -166°; C1-C2-N15-N16 48°; hydrogen bond O19-H···O23 2.13 Å | 1.54
3: C1-C2-C3-C4 64°; C2-C3-C4-N5 51°; C3-C4-N5-C6 67°; C4-N5-C6-C7 177°; C1-C2-N15-N16 48°; hydrogen bond O19-H···O23 2.10 Å | 8.60
4: C1-C2-C3-C4 -45°; C2-C3-C4-N5 -66°; C3-C4-N5-C6 -170°; C4-N5-C6-C7 72°; C1-C2-N15-N16 -153°; hydrogen bond N5-H···N24 2.18 Å; hydrogen bond O19-H···O23 2.13 Å | 12.93
5: C1-C2-C3-C4 -59°; C2-C3-C4-N5 -180°; C3-C4-N5-C6 173°; C4-N5-C6-C7 66°; C1-C2-N15-N16 -155°; hydrogen bond O19-H···O23 2.12 Å | 14.61

## Nc1nc(Br)c(Sc2ccccc2OC2CCCCCC2)o1

1: H23-N1-C2-N3 -23°; C4-C6-S7-C8 -60°; C6-S7-C8-C9 130°; C12-C13-O14-C15 -17°; C13-O14-C15-C16 166° | 0.00
2: H23-N1-C2-N3 23°; C4-C6-S7-C8 62°; C6-S7-C8-C9 -131°; C12-C13-O14-C15 18°; C13-O14-C15-C16 -165° | 0.20
3: H23-N1-C2-N3 -152°; C4-C6-S7-C8 56°; C6-S7-C8-C9 -132°; C12-C13-O14-C15 17°; C13-O14-C15-C16 -167° | 1.38
4: H23-N1-C2-N3 -21°; C4-C6-S7-C8 -130°; C6-S7-C8-C9 -127°; C12-C13-O14-C15 25°; C13-O14-C15-C16 -167° | 2.33
5: H23-N1-C2-N3 -153°; C4-C6-S7-C8 53°; C6-S7-C8-C9 -121°; C12-C13-O14-C15 1°; C13-O14-C15-C16 80° | 4.10

## O=C(CS)OC(=O)Cc1ccc([N+](=O)[O-])cc1

1: O1-C2-C3-S4 100°; C2-C3-S4-H20 -65°; O1-C2-O5-C6 -13°; C2-O5-C6-O7 145°; O5-C6-C8-C9 -43° | 0.00
2: O1-C2-C3-S4 -126°; C2-C3-S4-H20 65°; O1-C2-O5-C6 -154°; C2-O5-C6-O7 21°; O5-C6-C8-C9 70° | 1.28
3: O1-C2-C3-S4 -28°; C2-C3-S4-H20 52°; O1-C2-O5-C6 16°; C2-O5-C6-O7 -136°; O5-C6-C8-C9 40° | 4.55
4: O1-C2-C3-S4 -128°; C2-C3-S4-H20 66°; O1-C2-O5-C6 -150°; C2-O5-C6-O7 19°; O5-C6-C8-C9 -75° | 5.53
5: O1-C2-C3-S4 -37°; C2-C3-S4-H20 51°; O1-C2-O5-C6 2°; C2-O5-C6-O7 -116°; O5-C6-C8-C9 -150° | 9.39